## Calculated bond dissociation enthalpy by substituent (gas phase, 298.15 K, ±0.5 kcal/mol)

substituent: molecule; product; bond dissociation enthalpy (kcal/mol)
4-pyridyl: CN(C)C(N)Cc1ccncc1; CN(C)C([NH])Cc1ccncc1 + [H]; 100.4
chloromethyl: CN(C)C(N)CCCl; CN(C)C([NH])CCCl + [H]; 100.7
H: CC(N)N(C)C; CC([NH])N(C)C + [H]; 100.8
4-chlorophenyl: CN(C)C(N)Cc1ccc(Cl)cc1; CN(C)C([NH])Cc1ccc(Cl)cc1 + [H]; 101.0
chloro: CN(C)C(N)CCl; CN(C)C([NH])CCl + [H]; 101.2
carboxymethyl: CN(C)C(N)CCC(=O)O; CN(C)C([NH])CCC(=O)O + [H]; 101.2
2-hydroxyethyl: CN(C)C(N)CCCO; CN(C)C([NH])CCCO + [H]; 101.7
2-furyl: CN(C)C(N)Cc1ccco1; CN(C)C([NH])Cc1ccco1 + [H]; 102.9